**Reaction enthalpies from bond strengths, calculated (isolated molecules, 298.15 K, bond dissociation enthalpies in kcal/mol, ±0.5 kcal/mol)**

CCC=C(N)C1CC1 + CCl -> CN + CCC=C(Cl)C1CC1; broken N-C in CCC=C(N)C1CC1 99.3, C-Cl in CCl 83.6; formed N-C in CN 84.2, C-Cl in CCC=C(Cl)C1CC1 93.4; ΔH 182.9 - 177.6 = 5.3 kcal/mol